# Conformers of C[C@]1(N)SC[C@H]2CC[C@@H]([N+](=O)[O-])C[C@H]21 (computed, gas phase, atoms numbered as in the SMILES, hydrogens last, ±0.1 kcal/mol)

conformer: shape | energy above the lowest (kcal/mol)
- 1: C1-C2-N3-H18 -165°; C8-C9-N10-O11 63°; C5 on C6 axial; N10 on C9 equatorial; C2 on C14 equatorial | 0.00
- 2: C1-C2-N3-H18 59°; C8-C9-N10-O11 60°; C5 on C6 axial; N10 on C9 equatorial; C2 on C14 equatorial | 2.24
- 3: C1-C2-N3-H18 -42°; C8-C9-N10-O11 8°; C5 on C6 equatorial; N10 on C9 axial; C2 on C14 axial | 3.97
- 4: C1-C2-N3-H18 -69°; C8-C9-N10-O11 -106° | 5.23